## Geometry, calculated (isolated molecules, Å, at the energy minimum)

34
C13H11N5O5
C 0.648 2.755 -0.667
H -0.839 0.335 2.389
C 0.943 -1.853 0.449
C 0.482 0.299 -0.411
N 0.663 -0.172 -1.582
H -2.794 -0.957 1.481
H 3.387 -4.108 0.992
N -0.653 4.230 0.713
N -2.474 0.062 -0.273
C -0.063 -2.678 -0.032
H -2.234 1.403 2.478
N -1.204 3.185 1.324
O 0.376 0.769 -2.582
O -3.209 -0.988 -0.839
N 0.807 5.213 -0.864
H -0.578 -4.695 -0.519
O 0.407 6.298 -0.504
H -3.258 -0.731 -1.763
C 0.226 4.002 -0.230
H -1.017 -2.265 -0.324
H 1.375 2.658 -1.454
H 1.625 -5.617 0.132
C 1.434 -4.557 0.221
C 0.078 1.671 -0.034
C -1.566 0.885 1.789
C -2.346 -0.101 0.981
O 0.702 -0.492 0.666
C -0.863 1.940 0.983
O 1.664 5.007 -1.716
H 0.546 0.262 -3.379
C 2.181 -2.345 0.820
H 2.934 -1.666 1.193
C 0.195 -4.039 -0.144
C 2.424 -3.710 0.704

Structure: O=[N+]([O-])c1cc(/C(=N\O)Oc2ccccc2)c(C/C=N/O)nn1

34
C13H11N5O5
C 0.670 -2.000 0.257
H -1.385 0.207 -2.957
C -0.649 2.491 0.168
H 2.413 -4.572 -1.042
O -0.918 0.710 -2.286
C 1.695 -2.660 -0.398
C 0.531 -4.736 -0.021
H -1.199 -2.111 1.285
H 2.553 1.537 -0.396
H -3.843 -1.155 0.027
H -2.406 1.637 -0.685
O -3.442 -0.285 -0.037
N -0.443 3.782 0.438
C -2.070 2.024 0.274
C -0.485 -4.050 0.637
O 0.784 -0.618 0.458
N 0.787 4.287 0.396
H 2.531 -2.098 -0.789
C -2.215 0.964 1.325
C 0.405 1.617 -0.159
C -0.422 -2.669 0.781
H -1.750 1.109 2.293
C 1.620 -4.042 -0.536
H -2.677 2.890 0.540
N 3.126 4.119 0.093
O 3.208 5.301 0.346
C 1.682 2.131 -0.175
C 1.784 3.486 0.108
C 0.188 0.182 -0.452
N -0.433 -0.310 -1.450
H -1.328 -4.591 1.044
O 4.059 3.374 -0.181
N -2.847 -0.140 1.220
H 0.476 -5.810 -0.127

Structure: O=[N+]([O-])c1cc(/C(=N\O)Oc2ccccc2)c(C/C=N\O)nn1

36
C13H14O7S2
C 0.082 3.044 -2.188
H 1.834 -4.534 1.578
C 0.266 0.262 0.035
C -0.062 3.772 -1.057
C -1.150 -1.071 -2.992
H -2.495 3.566 1.362
H -0.170 4.838 -0.967
H -0.678 -2.050 -2.965
C -0.414 -0.852 -0.307
C -0.058 -2.168 0.215
C -0.008 2.823 0.010
H 3.780 -3.088 0.836
H -1.992 -1.072 -3.680
C 0.135 1.588 -0.552
H 1.005 0.182 0.819
C 3.425 -2.257 1.448
C -1.933 2.859 1.965
H 4.173 -1.474 1.479
O 0.062 4.525 1.928
O 0.212 1.718 -1.899
S -0.210 3.137 1.709
H -0.439 -0.289 -3.240
H 3.215 -2.609 2.459
H 0.136 3.301 -3.229
O 0.510 2.128 2.432
O -0.100 -4.321 0.837
C -0.804 -3.312 0.292
H -1.816 -3.527 0.011
O -2.309 0.613 -1.369
C 1.147 -3.842 1.133
O -2.723 -1.803 -1.068
H -2.168 1.835 1.688
H -2.111 3.028 3.025
O 2.262 -1.681 0.874
S -1.825 -0.735 -1.398
C 1.224 -2.535 0.774

Structure: COc1cocc1/C(=C/c1occc1S(C)(=O)=O)S(C)(=O)=O

36
C13H14O7S2
C -0.694 -0.584 0.904
O 2.125 0.156 0.058
C 2.884 -1.197 -1.847
H 3.401 0.604 1.553
C 0.231 -2.276 1.943
O -1.849 1.981 2.152
O 0.037 -1.709 0.723
H -1.887 0.901 -0.088
H 3.669 -0.995 0.815
C -0.108 2.421 -3.029
C -0.488 0.174 -1.453
H -3.575 -0.719 3.554
C -3.542 0.214 3.000
C -0.978 -0.449 2.240
C -1.063 0.217 -0.237
C 1.005 -1.215 -2.975
H 0.389 -1.471 -3.816
O -2.463 1.732 -2.170
C 3.422 0.051 0.621
C -0.368 -1.548 2.916
H -0.369 -1.734 3.974
H 3.919 -1.449 -1.720
H -3.869 0.079 1.972
O -1.366 0.316 -3.889
C 1.984 -0.492 -1.113
O 2.281 -1.648 -2.993
H 0.839 1.969 -3.313
S -1.280 1.139 -2.716
S -1.888 0.829 3.002
H -0.515 3.005 -3.851
C 0.742 -0.506 -1.841
H -0.010 3.027 -2.133
H 0.805 -3.184 1.949
H -4.144 0.974 3.495
H 4.168 0.481 -0.050
O -1.448 0.903 4.362

Structure: COc1cocc1/C(=C\c1occc1S(C)(=O)=O)S(C)(=O)=O